## Proton affinities of COC=C(C)COC, calculated (isolated molecules, 298.15 K, machine-learned potential, ±0.5 kcal/mol)

ion formed: atom; proton affinity (kcal/mol)
COCC(C)=C[OH+]C: O; 209.2
COC=C(C)C[OH+]C: O; 209.1